Bonds broken and formed (computed, gas phase, 298.15 K, bond dissociation enthalpies in kcal/mol, ±0.5 kcal/mol)

NC(C[N+](=O)[O-])c1ccccc1 + CCl -> Cc1ccccc1 + NC(Cl)C[N+](=O)[O-]; broken C-C in NC(C[N+](=O)[O-])c1ccccc1 92.9, C-Cl in CCl 83.6; formed C-C in Cc1ccccc1 103.0, C-Cl in NC(Cl)C[N+](=O)[O-] 77.0; ΔH 176.5 - 180.0 = -3.5 kcal/mol

CCOC(=O)NCC(N)=O + Cl -> CCCl + NC(=O)CNC(=O)O; broken C-O in CCOC(=O)NCC(N)=O 90.3, Cl-H in Cl 103.0; formed C-Cl in CCCl 84.7, O-H in NC(=O)CNC(=O)O 110.8; ΔH 193.3 - 195.5 = -2.2 kcal/mol

CC(=O)OC1CC([N+](=O)[O-])CCC1=O + N -> CN + O=COC1CC([N+](=O)[O-])CCC1=O; broken C-C in CC(=O)OC1CC([N+](=O)[O-])CCC1=O 96.0, N-H in N 107.2; formed C-N in CN 84.2, C-H in O=COC1CC([N+](=O)[O-])CCC1=O 100.1; ΔH 203.2 - 184.3 = 18.9 kcal/mol

CC#Cc1ccnc(C)n1 + N -> CN + CC#Cc1ccncn1; broken C-C in CC#Cc1ccnc(C)n1 102.5, N-H in N 107.2; formed C-N in CN 84.2, C-H in CC#Cc1ccncn1 108.7; ΔH 209.7 - 192.9 = 16.8 kcal/mol

CP(C)C=CC(O)C(C)(C)C + [H][H] -> CPC + C=CC(O)C(C)(C)C; broken P-C in CP(C)C=CC(O)C(C)(C)C 84.8, H-H in [H][H] 104.1; formed P-H in CPC 80.1, C-H in C=CC(O)C(C)(C)C 111.1; ΔH 188.9 - 191.2 = -2.3 kcal/mol

CC(=O)OCC(=O)CN(C)C + O -> CC(=O)O + CN(C)CC(=O)CO; broken C-O in CC(=O)OCC(=O)CN(C)C 100.8, O-H in O 118.6; formed C-O in CC(=O)O 109.3, O-H in CN(C)CC(=O)CO 108.4; ΔH 219.4 - 217.7 = 1.7 kcal/mol